Calculated positions (Å) and forces (eV/Å, ±0.009), distorted molecules. Atoms in the order of the SMILES, hydrogens last

**CC(=O)OCC[C@@H]1CO1**

Energy above the relaxed shape: 0.435 eV

atom x y z Fx Fy Fz
C1 0.759 -1.729 2.616 1.002 -0.374 -1.303
C2 0.683 -1.634 1.120 0.316 -2.703 -0.735
O3 0.411 -2.580 0.383 -0.114 1.159 0.881
O4 1.089 -0.471 0.674 -0.107 1.451 -1.044
C5 1.024 -0.274 -0.778 0.445 0.468 0.291
C6 -0.371 0.111 -1.258 0.465 -2.184 2.551
C7 -0.813 1.344 -0.644 -0.612 2.941 1.101
C8 -1.598 2.322 -1.414 -0.373 1.611 1.585
O9 -0.214 2.589 -1.196 -0.049 -1.095 0.052
H10 0.174 -0.963 3.000 -1.318 1.170 1.045
H11 0.485 -2.711 2.924 -0.332 -0.441 0.292
H12 1.770 -1.504 2.923 0.355 -0.062 0.033
H13 1.735 0.539 -0.986 -0.330 -0.229 0.271
H14 1.374 -1.162 -1.274 0.039 -0.421 -0.021
H15 -1.061 -0.725 -0.995 0.352 0.548 -0.269
H16 -0.322 0.206 -2.282 -0.035 0.226 -2.374
H17 -0.859 1.444 0.467 -0.055 -0.469 -1.067
H18 -1.854 2.126 -2.425 -0.234 -0.330 -0.760
H19 -2.250 3.096 -0.906 0.588 -1.266 -0.529

**C(=C/c1ccccc1)/C=C/c1ccncc1**

Energy above the relaxed shape: 2.950 eV

atom x y z Fx Fy Fz
C1 0.171 0.251 2.120 1.088 -5.132 -0.178
C2 0.523 -1.145 2.363 -0.104 6.783 4.668
C3 0.737 -2.181 1.491 -7.480 2.875 -4.361
C4 1.648 -3.041 1.610 7.506 -7.457 1.323
C5 1.892 -4.228 0.807 -6.908 5.432 -2.652
C6 0.977 -4.321 -0.303 1.666 -0.259 2.091
C7 -0.055 -3.413 -0.450 -0.617 1.880 1.500
C8 -0.284 -2.332 0.413 3.568 -2.074 0.761
C9 -0.028 0.791 0.827 0.254 -1.115 -0.824
C10 -0.473 2.024 0.650 -0.790 1.376 -0.233
C11 -0.725 2.688 -0.613 0.022 -0.226 -1.035
C12 -0.358 2.076 -1.858 0.001 1.310 -1.796
C13 -0.559 2.706 -3.113 -2.768 3.583 7.039
N14 -1.263 4.005 -3.035 2.874 -4.566 -5.505
C15 -1.583 4.495 -1.946 -0.726 0.823 4.441
C16 -1.355 3.906 -0.650 0.817 -1.055 -3.348
H17 0.115 0.888 2.959 -0.121 0.540 0.800
H18 0.813 -1.262 3.485 -0.516 -0.205 -2.041
H19 2.382 -3.020 2.433 -0.514 0.625 -0.146
H20 2.662 -4.815 0.881 4.023 -3.121 0.824
H21 1.006 -5.130 -0.988 0.282 -0.627 -0.485
H22 -0.771 -3.509 -1.198 -0.913 -0.555 -1.429
H23 -1.119 -1.696 0.334 -0.704 0.590 -0.043
H24 0.167 0.162 -0.055 0.069 0.264 0.611
H25 -0.798 2.602 1.502 0.190 0.084 0.348
H26 0.169 1.158 -1.794 0.306 -0.768 -0.223
H27 -0.377 2.343 -4.028 0.796 -1.201 -3.038
H28 -2.075 5.435 -2.040 -0.412 0.735 0.428
H29 -1.638 4.379 0.196 -0.887 1.460 2.504

**O=C(O)CC[C@@H](CO)c1ccncc1**

Energy above the relaxed shape: 0.523 eV

atom x y z Fx Fy Fz
O1 -2.773 0.526 -1.768 0.505 0.094 0.127
C2 -3.123 0.618 -0.616 -1.553 -0.420 -1.072
O3 -4.460 0.410 -0.343 5.555 2.090 8.267
C4 -2.254 0.982 0.554 -0.471 -0.051 0.104
C5 -0.755 0.976 0.276 -0.008 -0.044 -0.073
C6 -0.090 -0.399 0.417 -0.003 0.006 -0.007
C7 -0.588 -1.422 -0.613 -0.014 -0.010 0.000
O8 -0.414 -1.018 -1.952 0.009 0.000 0.014
C9 1.411 -0.255 0.401 0.005 0.015 -0.029
C10 2.114 0.143 -0.737 0.003 -0.005 0.001
C11 3.495 0.269 -0.667 0.003 0.021 -0.018
N12 4.218 0.041 0.433 -0.011 -0.017 0.022
C13 3.539 -0.339 1.518 0.002 0.018 -0.033
C14 2.159 -0.497 1.549 -0.007 -0.020 0.039
H15 -4.897 0.239 -1.052 -3.972 -1.676 -7.374
H16 -2.517 0.329 1.387 -0.008 -0.002 0.019
H17 -2.579 1.983 0.850 -0.015 -0.003 0.005
H18 -0.562 1.380 -0.718 0.004 0.001 -0.004
H19 -0.277 1.651 0.985 -0.028 0.004 0.003
H20 -0.364 -0.800 1.400 -0.001 0.001 -0.004
H21 -0.027 -2.347 -0.486 -0.001 0.003 -0.002
H22 -1.640 -1.652 -0.412 0.006 -0.003 -0.001
H23 -1.133 -0.410 -2.161 -0.009 0.007 -0.004
H24 1.598 0.329 -1.667 -0.001 0.000 0.003
H25 4.054 0.572 -1.544 -0.007 -0.007 0.015
H26 4.128 -0.524 2.407 0.011 -0.004 0.012
H27 1.675 -0.809 2.466 0.006 0.002 -0.011